Electron affinities of radicals (calculated, gas phase, 298.15 K, machine-learned potential, ±0.03 eV)

radical,anion,electron affinity (eV)
O=C([CH]Cl)Nc1cccc(C(=O)O)c1,O=C([CH-]Cl)Nc1cccc(C(=O)O)c1,2.256
O=C(CCl)[N]c1cccc(C(=O)O)c1,O=C(CCl)[N-]c1cccc(C(=O)O)c1,3.268
[O]C(=O)c1cccc(NC(=O)CCl)c1,O=C(CCl)Nc1cccc(C(=O)[O-])c1,3.818